## Bond strengths, computed (gas phase, 298.15 K, some bonds left out, machine-learned potential, ±0.02 eV)

### NCc1nc(O)cc2c(CNc3nncn3C(F)(F)F)scc12

bond: radicals formed | bond dissociation enthalpy (eV)
C-F: NCc1nc(O)cc2c(CNc3nncn3[C](F)F)scc12 + [F] (fluorine atom) | 5.372
C-H: NCc1nc(O)cc2c(CNc3nn[c]n3C(F)(F)F)scc12 + [H] (hydrogen atom) | 5.155
C-H: NCc1nc(O)cc2c(CNc3nncn3C(F)(F)F)s[c]c12 + [H] (hydrogen atom) | 5.105
C-O: NCc1n[c]cc2c(CNc3nncn3C(F)(F)F)scc12 + [OH] (hydroxyl radical) | 4.960
C-H: NCc1nc(O)[c]c2c(CNc3nncn3C(F)(F)F)scc12 + [H] (hydrogen atom) | 4.956
C-N: [NH]Cc1scc2c(CN)nc(O)cc12 + FC(F)(F)n1[c]nnc1 | 4.866
C-C: NCc1nc(O)cc2[c]scc12 + [CH2]Nc1nncn1C(F)(F)F | 4.487
N-H: [NH]Cc1nc(O)cc2c(CNc3nncn3C(F)(F)F)scc12 + [H] (hydrogen atom) | 4.345
C-C: [CH2]N + Oc1cc2c(CNc3nncn3C(F)(F)F)scc2[c]n1 | 4.008
N-H: NCc1nc(O)cc2c(C[N]c3nncn3C(F)(F)F)scc12 + [H] (hydrogen atom) | 3.826
O-H: NCc1nc([O])cc2c(CNc3nncn3C(F)(F)F)scc12 + [H] (hydrogen atom) | 3.720
C-H: NCc1nc(O)cc2c([CH]Nc3nncn3C(F)(F)F)scc12 + [H] (hydrogen atom) | 3.304
C-N: NCc1nc(O)cc2c(CNC3=NN=C[N]3)scc12 + F[C](F)F | 3.224
C-H: N[CH]c1nc(O)cc2c(CNc3nncn3C(F)(F)F)scc12 + [H] (hydrogen atom) | 3.126
C-N: [NH2] (amino radical) + [CH2]c1nc(O)cc2c(CNc3nncn3C(F)(F)F)scc12 | 3.024
C-N: [CH2]c1scc2c(CN)nc(O)cc12 + [NH]c1nncn1C(F)(F)F | 2.289

### NCc1nc(S(=O)(=O)Nc2ncc3ccc(O)cc3n2)c[nH]1

C-H: NCc1nc(S(=O)(=O)Nc2ncc3ccc(O)cc3n2)[c][nH]1 + [H] (hydrogen atom) | 5.315
C-H: NCc1nc(S(=O)(=O)Nc2ncc3ccc(O)[c]c3n2)c[nH]1 + [H] (hydrogen atom) | 5.037
C-H: NCc1nc(S(=O)(=O)Nc2ncc3c[c]c(O)cc3n2)c[nH]1 + [H] (hydrogen atom) | 5.009
C-H: NCc1nc(S(=O)(=O)Nc2ncc3[c]cc(O)cc3n2)c[nH]1 + [H] (hydrogen atom) | 4.914
C-O: NCc1nc(S(=O)(=O)Nc2ncc3cc[c]cc3n2)c[nH]1 + [OH] (hydroxyl radical) | 4.899
C-N: [NH]S(=O)(=O)c1c[nH]c(CN)n1 + Oc1ccc2cn[c]nc2c1 | 4.677
N-H: NCc1nc(S(=O)(=O)[N]c2ncc3ccc(O)cc3n2)c[nH]1 + [H] (hydrogen atom) | 4.622
C-H: NCc1nc(S(=O)(=O)Nc2n[c]c3ccc(O)cc3n2)c[nH]1 + [H] (hydrogen atom) | 4.597
C-C: [CH2]N + O=S(=O)(Nc1ncc2ccc(O)cc2n1)c1c[nH][c]n1 | 4.575
N-H: [NH]Cc1nc(S(=O)(=O)Nc2ncc3ccc(O)cc3n2)c[nH]1 + [H] (hydrogen atom) | 4.342
N-H: NCC1=NC(S(=O)(=O)Nc2ncc3ccc(O)cc3n2)=C[N]1 + [H] (hydrogen atom) | 4.288
C-S: NCc1n[c]c[nH]1 + O=[S](=O)Nc1ncc2ccc(O)cc2n1 | 3.971
O-H: NCc1nc(S(=O)(=O)Nc2ncc3ccc([O])cc3n2)c[nH]1 + [H] (hydrogen atom) | 3.930
C-H: N[CH]c1nc(S(=O)(=O)Nc2ncc3ccc(O)cc3n2)c[nH]1 + [H] (hydrogen atom) | 3.687
C-N: [NH2] (amino radical) + [CH2]c1nc(S(=O)(=O)Nc2ncc3ccc(O)cc3n2)c[nH]1 | 3.318
N-S: NCc1nc([S](=O)=O)c[nH]1 + [NH]c1ncc2ccc(O)cc2n1 | 3.055

### NCc1nc2ccccc2cc1CCO

C-H: NCc1nc2cc[c]cc2cc1CCO + [H] (hydrogen atom) | 4.900
C-H: NCc1nc2[c]cccc2cc1CCO + [H] (hydrogen atom) | 4.862
C-H: NCc1nc2ccc[c]c2cc1CCO + [H] (hydrogen atom) | 4.782
C-H: NCc1nc2ccccc2[c]c1CCO + [H] (hydrogen atom) | 4.751
O-H: NCc1nc2ccccc2cc1CC[O] + [H] (hydrogen atom) | 4.542
C-C: NCc1[c]cc2ccccc2n1 + [CH2]CO | 4.480
N-H: [NH]Cc1nc2ccccc2cc1CCO + [H] (hydrogen atom) | 4.362
C-H: NCc1nc2ccccc2cc1C[CH]O + [H] (hydrogen atom) | 4.103
C-O: [CH2]Cc1cc2ccccc2nc1CN + [OH] (hydroxyl radical) | 4.102
C-C: [CH2]N + OCCc1[c]nc2ccccc2c1 | 3.898
C-H: NCc1nc2ccccc2cc1[CH]CO + [H] (hydrogen atom) | 3.835
C-H: N[CH]c1nc2ccccc2cc1CCO + [H] (hydrogen atom) | 3.246
C-N: [NH2] (amino radical) + [CH2]c1nc2ccccc2cc1CCO | 3.221
C-C: [CH2]c1cc2ccccc2nc1CN + [CH2]O | 3.213

### NCc1nccc2n[nH]cc12

C-H: NCc1nccc2n[nH][c]c12 + [H] (hydrogen atom) | 5.213
C-H: NCc1nc[c]c2n[nH]cc12 + [H] (hydrogen atom) | 4.980
C-H: NCc1n[c]cc2n[nH]cc12 + [H] (hydrogen atom) | 4.726
N-H: [NH]Cc1nccc2n[nH]cc12 + [H] (hydrogen atom) | 4.325
N-H: NCc1nccc2c1=C[N]N=2 + [H] (hydrogen atom) | 4.186
C-C: [CH2]N + [c]1nccc2n[nH]cc12 | 3.971
C-H: N[CH]c1nccc2n[nH]cc12 + [H] (hydrogen atom) | 3.263
C-N: [NH2] (amino radical) + [CH2]c1nccc2n[nH]cc12 | 3.196

### NCc1nccnc1O

C-O: NCc1[c]nccn1 + [OH] (hydroxyl radical) | 5.003
C-H: NCc1n[c]cnc1O + [H] (hydrogen atom) | 4.748
C-H: NCc1nc[c]nc1O + [H] (hydrogen atom) | 4.668
N-H: [NH]Cc1nccnc1O + [H] (hydrogen atom) | 4.387
O-H: NCc1nccnc1[O] + [H] (hydrogen atom) | 4.156
C-C: [CH2]N + Oc1[c]nccn1 | 4.099
C-H: N[CH]c1nccnc1O + [H] (hydrogen atom) | 3.266
C-N: [NH2] (amino radical) + [CH2]c1nccnc1O | 3.234

### NCc1nccnn1

C-H: NCc1nc[c]nn1 + [H] (hydrogen atom) | 4.735
C-H: NCc1n[c]cnn1 + [H] (hydrogen atom) | 4.548
N-H: [NH]Cc1nccnn1 + [H] (hydrogen atom) | 4.357
C-C: [CH2]N + [c]1nccnn1 | 4.174
C-N: [NH2] (amino radical) + [CH2]c1nccnn1 | 3.298
C-H: N[CH]c1nccnn1 + [H] (hydrogen atom) | 3.277

### NCc1ncnn1CN

C-H: NCc1n[c]nn1CN + [H] (hydrogen atom) | 5.064
C-C: [CH2]N + NCn1[c]ncn1 | 4.502
N-H: [NH]Cn1ncnc1CN + [H] (hydrogen atom) | 4.442
N-H: [NH]Cc1ncnn1CN + [H] (hydrogen atom) | 4.392
C-H: N[CH]n1ncnc1CN + [H] (hydrogen atom) | 3.917
C-N: NCC1=NC=N[N]1 + [CH2]N | 3.900
C-N: [CH2]n1ncnc1CN + [NH2] (amino radical) | 3.636
C-H: N[CH]c1ncnn1CN + [H] (hydrogen atom) | 3.571
C-N: [NH2] (amino radical) + [CH2]c1ncnn1CN | 3.283

### NCc1ncnnc1Br

C-H: NCc1n[c]nnc1Br + [H] (hydrogen atom) | 4.805
N-H: [NH]Cc1ncnnc1Br + [H] (hydrogen atom) | 4.377
C-C: [CH2]N + Brc1[c]ncnn1 | 4.047
C-Br: NCc1[c]nncn1 + [Br] (bromine atom) | 3.333
C-N: [NH2] (amino radical) + [CH2]c1ncnnc1Br | 3.264
C-H: N[CH]c1ncnnc1Br + [H] (hydrogen atom) | 3.105